Computed geometry (gas phase, Å, at the energy minimum)

C=C[C@@H]1C[C@H](/C=N/O)C[C@H](S(N)(=O)=O)C1, C9H16N2O3S:

31
C=C[C@@H]1C[C@H](/C=N/O)C[C@H](S(N)(=O)=O)C1 C9H16N2O3S
C 4.066 0.886 0.291
C 2.913 0.492 0.828
C 1.623 0.368 0.078
C 0.563 1.305 0.659
C -0.778 1.168 -0.064
C -1.800 2.062 0.556
N -2.355 2.970 -0.141
O -3.277 3.692 0.632
C -1.264 -0.284 -0.029
C -0.207 -1.208 -0.619
S -0.725 -2.910 -0.556
N -2.086 -2.920 -1.483
O 0.261 -3.691 -1.235
O -1.113 -3.207 0.789
C 1.128 -1.081 0.110
H 4.968 0.956 0.881
H 4.135 1.149 -0.757
H 2.876 0.233 1.882
H 1.802 0.651 -0.965
H 0.425 1.072 1.721
H 0.911 2.337 0.600
H -0.657 1.481 -1.104
H -2.065 1.932 1.605
H -3.620 4.331 0.003
H -2.198 -0.375 -0.584
H -1.456 -0.583 1.005
H -0.073 -1.003 -1.684
H -1.966 -3.517 -2.288
H -2.898 -3.168 -0.937
H 0.997 -1.396 1.150
H 1.868 -1.740 -0.343

Rotational constants (GHz): 0.558, 0.358, 0.234

C=C[C@@]1(S)C[C@@]1(C#N)SC, C7H9NS2:

19
C=C[C@@]1(S)C[C@@]1(C#N)SC C7H9NS2
C -0.474 1.604 -2.084
C 0.305 0.972 -1.206
C 0.222 -0.470 -0.869
S -0.994 -1.469 -1.706
C 1.503 -1.204 -0.569
C 0.586 -0.887 0.581
C -0.190 -1.948 1.175
N -0.835 -2.743 1.716
S 1.151 0.315 1.766
C -0.444 0.998 2.249
H -1.242 1.084 -2.639
H -0.336 2.658 -2.270
H 1.073 1.521 -0.675
H -2.066 -0.996 -1.057
H 2.416 -0.629 -0.616
H 1.574 -2.238 -0.870
H -0.245 1.749 3.010
H -1.075 0.219 2.671
H -0.930 1.465 1.395

Rotational constants (GHz): 1.238, 0.913, 0.669

C=C[C@@]1(S)C[C@]1(C#N)SC, C7H9NS2:

19
C=C[C@@]1(S)C[C@]1(C#N)SC C7H9NS2
C 0.262 -2.315 1.768
C 0.320 -1.014 1.495
C 0.756 -0.457 0.188
S 2.237 0.532 0.394
C 0.505 -1.217 -1.070
C -0.348 0.006 -0.786
C -1.707 -0.202 -0.347
N -2.801 -0.315 0.015
S -0.147 1.412 -1.851
C -0.660 2.708 -0.708
H 0.532 -3.062 1.035
H -0.061 -2.662 2.739
H 0.061 -0.282 2.251
H 2.094 1.222 -0.749
H 1.226 -1.104 -1.866
H 0.011 -2.176 -1.011
H -0.597 3.647 -1.253
H -1.687 2.543 -0.392
H 0.006 2.737 0.151

Rotational constants (GHz): 1.221, 0.946, 0.659

OB(O)[C@@H]1C=CCC[C@@H]1Oc1ccccc1, C12H15BO3:

31
OB(O)[C@@H]1C=CCC[C@@H]1Oc1ccccc1 C12H15BO3
O 2.593 -1.531 0.359
B 1.820 -2.242 -0.502
O 2.373 -3.302 -1.157
C 0.278 -1.940 -0.781
C -0.070 -2.229 -2.218
C -0.384 -1.289 -3.113
C -0.403 0.179 -2.796
C 0.281 0.465 -1.463
C -0.202 -0.537 -0.428
O 0.284 -0.220 0.885
C -0.290 0.808 1.578
C -1.388 1.543 1.141
C -1.896 2.557 1.952
C -1.323 2.844 3.182
C -0.223 2.104 3.608
C 0.292 1.092 2.814
H 2.063 -0.857 0.800
H 3.286 -3.435 -0.892
H -0.274 -2.652 -0.154
H -0.040 -3.267 -2.523
H -0.632 -1.587 -4.124
H 0.089 0.737 -3.594
H -1.437 0.538 -2.771
H 0.085 1.486 -1.136
H 1.363 0.356 -1.566
H -1.295 -0.541 -0.398
H -1.851 1.347 0.187
H -2.749 3.124 1.607
H -1.724 3.633 3.800
H 0.235 2.313 4.564
H 1.141 0.506 3.137

Rotational constants (GHz): 1.008, 0.324, 0.261

OB(O)[C@@H]1C=CCC[C@H]1Oc1ccccc1, C12H15BO3:

31
OB(O)[C@@H]1C=CCC[C@H]1Oc1ccccc1 C12H15BO3
O 1.741 0.403 -2.476
B 2.339 -0.533 -1.691
O 3.286 -1.342 -2.242
C 1.998 -0.688 -0.147
C 2.415 -2.019 0.423
C 1.706 -2.693 1.331
C 0.433 -2.174 1.935
C 0.251 -0.688 1.646
C 0.532 -0.422 0.178
O 0.271 0.946 -0.171
C -1.029 1.374 -0.235
C -1.194 2.750 -0.395
C -2.466 3.287 -0.505
C -3.588 2.462 -0.455
C -3.415 1.095 -0.295
C -2.141 0.540 -0.184
H 1.117 0.924 -1.959
H 3.433 -1.125 -3.166
H 2.578 0.101 0.356
H 3.332 -2.445 0.038
H 2.056 -3.664 1.658
H 0.438 -2.344 3.013
H -0.420 -2.741 1.546
H 0.962 -0.103 2.233
H -0.752 -0.360 1.917
H -0.092 -1.072 -0.446
H -0.314 3.377 -0.428
H -2.583 4.355 -0.630
H -4.579 2.881 -0.537
H -4.276 0.442 -0.253
H -2.038 -0.527 -0.059

Rotational constants (GHz): 0.898, 0.336, 0.266

C#COB(OCc1ccc2nc[nH]c2c1)c1cnoc1, C13H10BN3O3:

30
C#COB(OCc1ccc2nc[nH]c2c1)c1cnoc1 C13H10BN3O3
C -1.082 -4.840 -0.684
C -0.406 -4.107 -0.016
O 0.390 -3.366 0.708
B 0.048 -2.065 1.068
O -1.144 -1.607 0.647
C -1.642 -0.319 0.977
C -1.112 0.757 0.065
C -1.157 2.093 0.509
C -0.701 3.140 -0.272
C -0.186 2.834 -1.533
N 0.340 3.673 -2.503
C 0.674 2.872 -3.476
N 0.408 1.553 -3.221
C -0.151 1.499 -1.964
C -0.609 0.438 -1.187
C 1.112 -1.346 1.921
C 2.208 -1.964 2.602
N 2.976 -1.111 3.217
O 2.414 0.143 2.951
C 1.329 -0.028 2.195
H -1.690 -5.484 -1.266
H -1.405 -0.080 2.016
H -2.726 -0.390 0.890
H -1.555 2.301 1.495
H -0.731 4.162 0.077
H 1.119 3.182 -4.407
H 0.585 0.782 -3.837
H -0.578 -0.587 -1.528
H 2.446 -3.014 2.656
H 0.827 0.878 1.899

Rotational constants (GHz): 0.476, 0.226, 0.184